Calculated bonds broken and formed (isolated molecules, 298.15 K, bond dissociation enthalpies in kJ/mol, from a machine-learned potential, ±2 kJ/mol):

NC1CC(F)OC1=O + N (ammonia) → NN (hydrazine) + O=C1CCC(F)O1: ΔH 116 kJ/mol
  broken: N-C in NC1CC(F)OC1=O 342, N-H in N (ammonia) 449
  formed: N-N in NN (hydrazine) 274, C-H in O=C1CCC(F)O1 401